## Conformers of C#CC[C@H](COC)C(=O)O, calculated (gas phase, atoms numbered as in the SMILES, hydrogens last, ±0.004 eV)

conformer,shape,energy above the lowest (eV)
1,C2-C3-C4-C5 -62°; C3-C4-C5-O6 -64°; C4-C5-O6-C7 -179°; C3-C4-C8-O9 -3°; C4-C8-O10-H20 180°,0.000
2,C2-C3-C4-C5 -63°; C3-C4-C5-O6 170°; C4-C5-O6-C7 177°; C3-C4-C8-O9 -12°; C4-C8-O10-H20 -6°; hydrogen bond O10-H···O6 1.79 Å,0.019
3,C2-C3-C4-C5 -62°; C3-C4-C5-O6 -61°; C4-C5-O6-C7 -177°; C3-C4-C8-O9 178°; C4-C8-O10-H20 180°,0.039
4,C2-C3-C4-C5 -64°; C3-C4-C5-O6 177°; C4-C5-O6-C7 174°; C3-C4-C8-O9 72°; C4-C8-O10-H20 179°,0.047